# Conformers (calculated, gas phase, atoms numbered as in the SMILES, hydrogens last, ±0.4 kJ/mol)

## C[Si](C)(C)[C@@H]1C(=O)N[C@H]1S(C)(=O)=O

conformer,shape,energy above the lowest (kJ/mol)
1,C1-Si2-C5-C6 165°; N8-C9-S10-C11 51°,0.00
2,C1-Si2-C5-C6 47°; N8-C9-S10-C11 -61°,4.82
3,C1-Si2-C5-C6 47°; N8-C9-S10-C11 179°,4.83

## CC(=O)O[C@@H](C=O)/C=C/S

conformer,shape,energy above the lowest (kJ/mol)
1,C1-C2-O4-C5 -175°; C2-O4-C5-C6 70°; O4-C5-C6-O7 10°; O4-C5-C8-C9 128°; C8-C9-S10-H18 -1°,0.00
2,C1-C2-O4-C5 -174°; C2-O4-C5-C6 70°; O4-C5-C6-O7 9°; O4-C5-C8-C9 132°; C8-C9-S10-H18 162°,1.12
3,C1-C2-O4-C5 179°; C2-O4-C5-C6 65°; O4-C5-C6-O7 -167°; O4-C5-C8-C9 -2°; C8-C9-S10-H18 1°,1.40
4,C1-C2-O4-C5 -173°; C2-O4-C5-C6 73°; O4-C5-C6-O7 2°; O4-C5-C8-C9 -3°; C8-C9-S10-H18 174°,4.19
5,C1-C2-O4-C5 -175°; C2-O4-C5-C6 71°; O4-C5-C6-O7 11°; O4-C5-C8-C9 -93°; C8-C9-S10-H18 -1°,5.02